Calculated reaction enthalpies from bond strengths (gas phase, 298.15 K, bond dissociation enthalpies in kcal/mol, from a machine-learned potential, ±0.5 kcal/mol):

N#CC(Br)CS + chlorine (ClCl) → N#CC(Cl)Br + SCCl
Broken: C-C in N#CC(Br)CS 75.9, Cl-Cl in chlorine (ClCl) 57.8
Formed: C-Cl in N#CC(Cl)Br 66.8, C-Cl in SCCl 76.0
ΔH = 133.7 - 142.8 = -9.1 kcal/mol